Electron affinities of radicals (computed, isolated molecules, 298.15 K, ±0.5 kcal/mol):

radical: anion, electron affinity (kcal/mol)
[O]N(B(O)O)c1nnno1: [O-]N(B(O)O)c1nnno1, 57.6
OB(O)[N]Cc1nnsn1: OB(O)[N-]Cc1nnsn1, 57.6
[O]B(O)N1CCCC1: [O-]B(O)N1CCCC1, 65.6
[O]B(O)N1CCC1: [O-]B(O)N1CCC1, 67.0
[O]B(O)CNCc1ncon1: [O-]B(O)CNCc1ncon1, 68.4
[O]B(O)COC1CCCSC1: [O-]B(O)COC1CCCSC1, 71.0
[O]B(O)N1CCCSC1: [O-]B(O)N1CCCSC1, 74.2
[O]B(O)Cc1ccsc1: [O-]B(O)Cc1ccsc1, 75.1
[O]B(O)NCc1nnsn1: [O-]B(O)NCc1nnsn1, 76.2
[O]B(O)CCOc1nsnc1Nc1nnn[nH]1: [O-]B(O)CCOc1nsnc1Nc1nnn[nH]1, 77.1
[O]B(O)Cc1cnsc1: [O-]B(O)Cc1cnsc1, 77.4
OB(O)CCOc1nsnc1[N]c1nnn[nH]1: OB(O)CCOc1nsnc1[N-]c1nnn[nH]1, 81.9
[O]B(O)Cn1ncc(F)c1Br: [O-]B(O)Cn1ncc(F)c1Br, 84.5
[O]B(O)Cc1ncns1: [O-]B(O)Cc1ncns1, 85.4
OB(O)CCOc1nsnc1NC1=NN=N[N]1: OB(O)CCOc1nsnc1Nc1nnn[n-]1, 97.6
[O]B(O)N(O)c1nnno1: [O-]B(O)N(O)c1nnno1, 107.3